# Conformers, computed (gas phase, atoms numbered as in the SMILES, hydrogens last, ±0.4 kJ/mol)

## C=CC=C=C[S@@](C)=O

conformer: shape | ΔE (kJ/mol)
1: C1-C2-C3-C4 -179°; C4-C5-S6-C7 68° | 0.0
2: C1-C2-C3-C4 -13°; C4-C5-S6-C7 122° | 4.8
3: C1-C2-C3-C4 -5°; C4-C5-S6-C7 69° | 8.1

## C=CC=C=Cc1ccc(C#N)cc1

1: C1-C2-C3-C4 180°; C4-C5-C6-C7 178° | 0.0
2: C1-C2-C3-C4 -13°; C4-C5-C6-C7 176° | 9.3
3: C1-C2-C3-C4 -1°; C4-C5-C6-C7 -179° | 9.4

## C=CC=C=Cc1ccccc1

1: C1-C2-C3-C4 180°; C4-C5-C6-C7 0° | 0.0
2: C1-C2-C3-C4 13°; C4-C5-C6-C7 4° | 9.3
3: C1-C2-C3-C4 -4°; C4-C5-C6-C7 -4° | 9.4

## C=CCC=C=CC(=O)OC

1: C1-C2-C3-C4 118°; C2-C3-C4-C5 119°; C5-C6-C7-O8 -179°; C6-C7-O9-C10 -180° | 0.0
2: C1-C2-C3-C4 120°; C2-C3-C4-C5 -8°; C5-C6-C7-O8 177°; C6-C7-O9-C10 179° | 0.5
3: C1-C2-C3-C4 117°; C2-C3-C4-C5 116°; C5-C6-C7-O8 -2°; C6-C7-O9-C10 -180° | 0.6
4: C1-C2-C3-C4 -121°; C2-C3-C4-C5 117°; C5-C6-C7-O8 179°; C6-C7-O9-C10 180° | 1.8
5: C1-C2-C3-C4 -121°; C2-C3-C4-C5 118°; C5-C6-C7-O8 -2°; C6-C7-O9-C10 -180° | 2.3

## C=CCC=C=CC(C)=O

1: C1-C2-C3-C4 -10°; C2-C3-C4-C5 117°; C5-C6-C7-C8 0° | 0.0
2: C1-C2-C3-C4 119°; C2-C3-C4-C5 -114°; C5-C6-C7-C8 1° | 0.1
3: C1-C2-C3-C4 -121°; C2-C3-C4-C5 7°; C5-C6-C7-C8 1° | 0.2
4: C1-C2-C3-C4 -120°; C2-C3-C4-C5 119°; C5-C6-C7-C8 1° | 1.5

## C=CCC=C=CC(C)C

1: C1-C2-C3-C4 115°; C2-C3-C4-C5 115°; C5-C6-C7-C8 -2° | 0.0
2: C1-C2-C3-C4 -118°; C2-C3-C4-C5 -118°; C5-C6-C7-C8 123° | 0.4
3: C1-C2-C3-C4 -117°; C2-C3-C4-C5 -114°; C5-C6-C7-C8 -117° | 1.5
4: C1-C2-C3-C4 9°; C2-C3-C4-C5 -117°; C5-C6-C7-C8 117° | 2.1
5: C1-C2-C3-C4 -121°; C2-C3-C4-C5 114°; C5-C6-C7-C8 116° | 3.4